Calculated positions (Å), a relaxed molecule. Atoms in the order of the SMILES, hydrogens last

N#CCCSCc1ccco1:

Positions:
N1 1.689 -0.515 2.411
C2 0.535 -0.483 2.470
C3 -0.925 -0.423 2.509
C4 -1.544 -0.280 1.117
S5 -1.397 -1.732 0.059
C6 0.277 -1.532 -0.649
C7 0.522 -0.205 -1.247
C8 1.296 0.842 -0.858
C9 1.100 1.871 -1.838
C10 0.221 1.367 -2.735
O11 -0.146 0.104 -2.394
H12 -1.295 -1.326 2.992
H13 -1.208 0.430 3.129
H14 -2.615 -0.125 1.230
H15 -1.133 0.585 0.596
H16 0.326 -2.314 -1.406
H17 1.033 -1.729 0.104
H18 1.926 0.865 0.014
H19 1.555 2.844 -1.868
H20 -0.220 1.755 -3.634

Angles: N1–C2–C3 178°, C2–C3–C4 113°, C3–C4–S5 115°, C4–S5–C6 102°, S5–C6–C7 114°, C6–C7–C8 132°, C6–C7–O11 118°, C8–C7–O11 110°, C7–C8–C9 106°, C8–C9–C10 106°, C9–C10–O11 111°, C7–O11–C10 107°